Bonds broken and formed (calculated, gas phase, 298.15 K, bond dissociation enthalpies in kcal/mol, ±0.5 kcal/mol)

CSCC(C)C(C)(C)C + F (hydrogen fluoride) → CF (fluoromethane) + CSCC(C)C(C)C; broken C-C in CSCC(C)C(C)(C)C 85.6, F-H in F (hydrogen fluoride) 136.3; formed C-F in CF (fluoromethane) 110.3, C-H in CSCC(C)C(C)C 96.3; ΔH 221.9 - 206.6 = 15.3 kcal/mol